Enthalpies of isomers, calculated (isolated molecules, 298.15 K)

**C9H7FO2S (±0.6 kcal/mol)**

| isomer | relative enthalpy (kcal/mol) |
| --- | --- |
| O=C(S)CC(=O)c1ccc(F)cc1 | 0.0 |
| O=C(O)C(=S)Cc1ccc(F)cc1 | 3.1 |

**C2H2F3NO3 (±0.4 kcal/mol)**

| isomer | relative enthalpy (kcal/mol) |
| --- | --- |
| O=C(O)NOC(F)(F)F | 0.0 |
| O=NOCOC(F)(F)F | 42.1 |
| O=[N+]([O-])COC(F)(F)F | 47.5 |
| O=[N+]([O-])OCC(F)(F)F | 72.3 |

**C16H22N6O2 (±0.3 kcal/mol)**

| isomer | relative enthalpy (kcal/mol) |
| --- | --- |
| O=C(N[C@H]1CC[C@H]2CCCCC[C@@H]2c2[nH]ncc2C1)c1nnon1 | 0.0 |
| O=C(N[C@H]1CC[C@@H]2CCCCC[C@H]2c2[nH]ncc2C1)c1nnon1 | 0.8 |
| O=C(N[C@H]1CC[C@@H]2CCCCC[C@@H]2c2[nH]ncc2C1)c1nnon1 | 2.8 |
| O=C(N[C@H]1CC[C@H]2CCCCC[C@H]2c2[nH]ncc2C1)c1nnon1 | 2.9 |

**C10H19NO2Si (±0.2 kcal/mol)**

| isomer | relative enthalpy (kcal/mol) |
| --- | --- |
| CC(C)[C@H]1C(=O)NC(=O)[C@@H]1[Si](C)(C)C | 0.0 |
| CC(C)[C@H]1C(=O)NC(=O)[C@H]1[Si](C)(C)C | 4.8 |

**C11H19NS (±0.2 kcal/mol)**

| isomer | relative enthalpy (kcal/mol) |
| --- | --- |
| C1CC[C@H]2[C@H](C1)C[C@H]1SCNC[C@H]21 | 0.0 |
| C1CC[C@H]2[C@@H](C1)C[C@H]1SCNC[C@H]21 | 1.6 |
| C1CC[C@H]2[C@H](C1)C[C@@H]1SCNC[C@H]21 | 2.2 |
| C1CC[C@H]2[C@H](C1)C[C@@H]1SCNC[C@@H]21 | 7.1 |

**C9H8N2O2S2 (±0.7 kcal/mol)**

| isomer | relative enthalpy (kcal/mol) |
| --- | --- |
| O=S(=O)(Nc1ccccc1)c1cncs1 | 0.0 |
| O=S(=O)(Nc1ccccc1)c1ccns1 | 1.9 |
| O=S(=O)(Nc1ccsc1)c1cccnc1 | 4.3 |
| Cc1nnc(S(=O)(=O)c2ccccc2)s1 | 16.4 |
| C=Cc1sc(S(C)(=O)=O)c2ccnnc12 | 38.8 |